Calculated bonds broken and formed (isolated molecules, 298.15 K, bond dissociation enthalpies in kcal/mol, from a machine-learned potential, ±0.5 kcal/mol)

NNC1CCOCC1 + Cl -> NNC1(Cl)CCOCC1 + [H][H]: ΔH 5.6 kcal/mol
  broken: C-H in NNC1CCOCC1 92.3, Cl-H in Cl 103.0
  formed: C-Cl in NNC1(Cl)CCOCC1 85.6, H-H in [H][H] 104.1